Reaction enthalpies from bond strengths (calculated, isolated molecules, 298.15 K, bond dissociation enthalpies in kJ/mol, ±2 kJ/mol)

OCC1CCCC(F)N1 + ClCl → Cl + OCC1(Cl)CCCC(F)N1; broken H-C in OCC1CCCC(F)N1 391.7, Cl-Cl in ClCl 242.0; formed H-Cl in Cl 431.1, C-Cl in OCC1(Cl)CCCC(F)N1 351.7; ΔH 633.7 - 782.8 = -149.1 kJ/mol